Computed electron affinities of radicals (isolated molecules, 298.15 K, ±1.9 kJ/mol)

radical,anion,electron affinity (kJ/mol)
COCC1=N[N]N=N1,COCc1nn[n-]n1,405